Distorted molecules: calculated positions (Å), relaxed positions (Å), forces (meV/Å, ±9) and work on the way back, half of force times distance (meV); atoms in the order of the SMILES, hydrogens last

## CC[C@@](N)(O)Cl

14
positions, relaxed positions, forces, work
C -0.487 0.537 -1.522 -0.487 0.537 -1.522 -26 20 30 0
C 0.562 -0.155 -0.668 0.562 -0.155 -0.668 92 905 142 0
C 0.257 -0.183 0.818 0.257 -0.183 0.818 -344 -1413 363 0
N -0.989 -0.754 1.113 -0.989 -0.754 1.113 905 1259 148 0
O 1.197 -0.874 1.555 1.197 -0.874 1.555 -643 1098 -136 0
Cl 0.375 1.987 1.521 0.356 1.626 1.405 -40 -1806 -644 364
H -1.442 0.014 -1.477 -1.442 0.014 -1.477 -5 3 -11 0
H -0.633 1.567 -1.203 -0.633 1.567 -1.203 22 -5 44 0
H -0.174 0.544 -2.565 -0.174 0.544 -2.565 14 -18 9 0
H 0.664 -1.201 -0.960 0.664 -1.201 -0.960 -8 -30 147 0
H 1.532 0.326 -0.797 1.532 0.326 -0.797 -16 6 -13 0
H -1.127 -0.808 2.112 -1.127 -0.808 2.112 -3 -117 60 0
H -1.746 -0.241 0.690 -1.746 -0.241 0.690 -60 -3 -108 0
H 2.029 -0.398 1.500 2.029 -0.398 1.500 112 98 -32 0

Sum of the work: 364 meV. Energy above the relaxed shape: 477 meV

## C=CN[C@@H](C=C)c1ccc(C)cc1

28
positions, relaxed positions, forces, work
C -2.507 -1.745 0.448 -2.507 -1.745 0.448 21 -2 -16 0
C -2.231 -1.962 -0.843 -2.231 -1.962 -0.843 17 9 22 0
N -1.027 -1.712 -1.490 -1.027 -1.712 -1.490 3 24 11 0
C 0.169 -1.483 -0.698 0.169 -1.483 -0.698 -54 67 -29 0
C 1.371 -1.640 -1.588 1.371 -1.640 -1.588 -38 47 12 0
C 2.300 -2.576 -1.416 2.300 -2.576 -1.416 60 -65 27 0
C 0.181 -0.100 -0.070 0.181 -0.100 -0.070 -1202 649 -1572 0
C 0.922 0.118 1.086 0.922 0.118 1.086 619 1833 1506 0
C 0.993 1.386 1.655 0.993 1.386 1.655 -1585 1016 -1740 0
C 0.122 2.788 0.908 0.323 2.464 1.081 6893 -10831 5811 2950
C 0.366 3.827 1.713 0.366 3.827 1.713 -841 6173 1585 0
C -0.414 2.238 -0.081 -0.414 2.238 -0.081 -3977 1999 -5115 0
C -0.487 0.972 -0.652 -0.487 0.972 -0.652 782 -2158 339 0
H -1.782 -1.349 1.143 -1.782 -1.349 1.143 -16 -2 -5 0
H -3.503 -1.943 0.810 -3.503 -1.943 0.810 -6 -8 10 0
H -3.000 -2.337 -1.505 -3.000 -2.337 -1.505 -10 -8 -13 0
H -0.865 -2.315 -2.280 -0.865 -2.315 -2.280 3 -5 -1 0
H 0.235 -2.221 0.112 0.235 -2.221 0.112 -2 -14 34 0
H 1.450 -0.923 -2.398 1.450 -0.923 -2.398 -2 -1 8 0
H 2.230 -3.292 -0.606 2.230 -3.292 -0.606 7 23 -17 0
H 3.156 -2.647 -2.072 3.156 -2.647 -2.072 -18 1 7 0
H 1.452 -0.707 1.546 1.452 -0.707 1.546 51 -34 43 0
H 1.573 1.537 2.555 1.573 1.537 2.555 27 217 77 0
H -0.514 3.994 2.336 -0.514 3.994 2.336 49 378 218 0
H 1.245 3.940 2.344 1.245 3.940 2.344 78 -710 -385 0
H 0.385 4.610 0.957 0.385 4.610 0.957 60 1451 550 0
H -0.943 3.062 -0.543 -0.943 3.062 -0.543 -942 -163 -1452 0
H -1.077 0.806 -1.543 -1.077 0.806 -1.543 23 112 87 0

Sum of the work: 2950 meV. Energy above the relaxed shape: 3742 meV

## CSCC(=S)C(C)C

20
positions, relaxed positions, forces, work
C -2.654 0.952 -0.808 -2.767 0.929 -0.766 -4614 -1854 5448 396
S -1.318 1.962 -0.533 -1.296 1.953 -0.594 2220 410 -701 44
C -0.079 0.867 -1.417 -0.088 0.912 -1.463 1518 3778 -867 98
C 0.131 -0.325 -0.699 0.169 -0.327 -0.664 2348 -2027 2972 99
S -0.372 -1.787 -1.135 -0.416 -1.767 -1.142 -552 -597 -437 8
C 1.042 -0.199 0.562 0.985 -0.143 0.597 -377 2921 2269 132
C 2.427 -0.789 0.476 2.368 -0.766 0.396 -4536 -298 -10220 539
C 0.395 -0.766 1.888 0.294 -0.733 1.821 -1542 540 -2862 183
H -3.024 0.740 -1.753 -2.983 0.743 -1.816 -76 -257 -1988 61
H -3.626 1.454 -0.224 -3.584 1.495 -0.325 2457 -777 -1522 113
H -2.649 -0.047 -0.139 -2.658 -0.016 -0.241 372 1855 -1771 117
H -0.363 0.673 -2.407 -0.451 0.679 -2.461 -1140 -210 -1306 85
H 0.904 1.474 -1.599 0.814 1.524 -1.527 -1581 -874 972 84
H 1.190 0.973 0.692 1.102 0.932 0.752 -362 -2156 -80 58
H 2.903 -0.748 1.274 2.986 -0.591 1.277 4578 1143 6876 290
H 2.825 -0.303 -0.499 2.878 -0.345 -0.471 484 -829 1932 57
H 2.300 -1.836 0.228 2.270 -1.841 0.246 64 -414 -116 -1
H 0.890 -0.581 2.818 0.908 -0.571 2.708 995 -555 164 -3
H 0.082 -1.771 1.557 0.143 -1.803 1.690 511 -21 1124 91
H -0.524 -0.221 2.002 -0.675 -0.263 1.982 -767 221 115 52

Sum of the work: 2503 meV. Energy above the relaxed shape: 2496 meV

## C=C(/C=C\NC(C)=O)c1ccccc1

27
positions, relaxed positions, forces, work
C -2.545 0.440 2.188 -2.545 0.440 2.188 -19 -8 11 0
C -1.729 0.472 1.120 -1.729 0.472 1.120 107 -47 174 0
C -1.752 1.620 0.212 -1.752 1.620 0.212 25 -17 -22 0
C -0.800 2.040 -0.641 -0.800 2.040 -0.641 3 10 -6 0
N 0.445 1.468 -0.853 0.445 1.468 -0.853 -8 -24 34 0
C 1.332 1.968 -1.779 1.332 1.968 -1.779 1 -1 -12 0
C 2.602 1.167 -1.908 2.602 1.167 -1.908 3 -32 44 0
O 1.093 2.953 -2.445 1.093 2.953 -2.445 0 6 -3 0
C -0.839 -0.686 0.847 -0.839 -0.686 0.847 -957 134 -2092 0
C -0.843 -1.301 -0.410 -0.843 -1.301 -0.410 -261 128 -343 0
C -0.031 -2.399 -0.661 -0.031 -2.399 -0.661 16 -35 -19 0
C 0.803 -2.897 0.336 0.803 -2.897 0.336 242 -355 -147 0
C 0.817 -2.291 1.588 0.817 -2.291 1.588 1030 -1852 -1253 0
C -0.001 -1.241 1.744 0.001 -1.193 1.841 -43 3076 5984 364
H -3.211 1.264 2.402 -3.211 1.264 2.402 8 -17 -9 0
H -2.568 -0.414 2.850 -2.568 -0.414 2.850 19 11 0 0
H -2.633 2.245 0.268 -2.633 2.245 0.268 0 -17 3 0
H -0.953 2.924 -1.241 -0.953 2.924 -1.241 5 -5 3 0
H 0.698 0.635 -0.350 0.698 0.635 -0.350 -3 23 -18 0
H 2.966 0.828 -0.938 2.966 0.828 -0.938 -11 9 -28 0
H 3.354 1.778 -2.394 3.354 1.778 -2.394 14 12 -11 0
H 2.409 0.287 -2.523 2.409 0.287 -2.523 -1 9 2 0
H -1.486 -0.909 -1.186 -1.486 -0.909 -1.186 0 -33 -62 0
H -0.050 -2.870 -1.634 -0.050 -2.870 -1.634 -2 9 1 0
H 1.439 -3.748 0.139 1.439 -3.748 0.139 -1 -33 -66 0
H 1.465 -2.668 2.366 1.465 -2.668 2.366 -116 163 58 0
H 0.018 -0.712 2.810 0.018 -0.712 2.810 -49 -1111 -2225 0

Sum of the work: 364 meV. Energy above the relaxed shape: 380 meV

## C=C[C@@H]1C(=O)OC[C@@H]1S(C)(=O)=O

22
positions, relaxed positions, forces, work
C 2.129 0.351 1.582 2.171 0.334 1.649 7123 -3461 3394 293
C 1.149 1.021 1.208 1.125 1.003 1.167 -5243 2499 -2441 90
C -0.265 0.459 1.045 -0.286 0.497 1.068 -1063 2831 1638 84
C -0.561 -0.934 1.409 -0.534 -0.981 1.348 1262 -3773 498 91
O 0.044 -1.695 2.144 0.044 -1.710 2.096 -1016 1503 -826 9
O -1.637 -1.437 0.673 -1.589 -1.406 0.606 1003 1175 714 18
C -2.120 -0.362 -0.070 -2.141 -0.327 -0.161 -3080 1641 -3443 218
C -1.032 0.722 -0.269 -1.029 0.712 -0.258 682 -1368 775 12
S -0.060 0.543 -1.828 -0.060 0.527 -1.760 5587 492 7959 267
C 0.813 -1.046 -1.604 0.791 -1.009 -1.596 1118 3785 970 62
O -0.968 0.361 -2.794 -1.006 0.400 -2.831 -5381 -631 -6545 211
O 0.899 1.627 -1.791 0.903 1.587 -1.777 -698 -815 -513 11
H 2.149 -0.677 2.006 2.086 -0.676 2.021 -609 780 -685 14
H 3.165 0.805 1.722 3.139 0.812 1.684 -1526 -301 -563 29
H 1.283 2.036 0.839 1.257 2.016 0.811 -253 -156 183 2
H -0.962 0.986 1.863 -0.882 1.023 1.825 1364 -581 -1458 72
H -2.447 -0.683 -1.153 -2.454 -0.713 -1.126 416 129 2223 27
H -3.059 0.152 0.398 -3.002 0.079 0.370 1618 -1108 -485 93
H -1.428 1.724 -0.316 -1.417 1.724 -0.373 -158 235 -150 3
H 1.283 -1.121 -2.534 1.339 -1.126 -2.530 1093 -382 -1331 29
H 1.515 -0.899 -0.768 1.479 -0.954 -0.757 -254 -358 -468 12
H 0.126 -1.783 -1.485 0.070 -1.813 -1.479 -1983 -2138 552 89

Sum of the work: 1736 meV. Energy above the relaxed shape: 1701 meV